Calculated conformers (isolated molecules, atoms numbered as in the SMILES, hydrogens last, ±0.4 kJ/mol)

CN(C)c1nc(Cl)cc(C=O)n1

conformer: shape | energy above the lowest (kJ/mol)
1: C1-N2-C4-N5 -171°; C8-C9-C10-O11 -1° | 0.0
2: C1-N2-C4-N5 172°; C8-C9-C10-O11 -180° | 12.8

FC/C=C/C=C/C=C/[SiH3]

1: F1-C2-C3-C4 0°; C3-C4-C5-C6 180°; C5-C6-C7-C8 180° | 0.0
2: F1-C2-C3-C4 0°; C3-C4-C5-C6 -180°; C5-C6-C7-C8 25° | 12.9
3: F1-C2-C3-C4 1°; C3-C4-C5-C6 30°; C5-C6-C7-C8 -179° | 13.0
4: F1-C2-C3-C4 2°; C3-C4-C5-C6 33°; C5-C6-C7-C8 29° | 25.8

FC/C=C/C=C/C=C\[SiH3]

1: F1-C2-C3-C4 122°; C3-C4-C5-C6 -179°; C5-C6-C7-C8 179° | 0.0
2: F1-C2-C3-C4 119°; C3-C4-C5-C6 179°; C5-C6-C7-C8 -37° | 11.8
3: F1-C2-C3-C4 1°; C3-C4-C5-C6 28°; C5-C6-C7-C8 -179° | 12.7
4: F1-C2-C3-C4 -124°; C3-C4-C5-C6 32°; C5-C6-C7-C8 38° | 23.9
5: F1-C2-C3-C4 120°; C3-C4-C5-C6 30°; C5-C6-C7-C8 -37° | 26.3

FC/C=C/C=C\C=C/[SiH3]

1: F1-C2-C3-C4 0°; C3-C4-C5-C6 -180°; C5-C6-C7-C8 179° | 0.0
2: F1-C2-C3-C4 124°; C3-C4-C5-C6 -171°; C5-C6-C7-C8 50° | 9.5
3: F1-C2-C3-C4 1°; C3-C4-C5-C6 42°; C5-C6-C7-C8 -172° | 13.0
4: F1-C2-C3-C4 -123°; C3-C4-C5-C6 40°; C5-C6-C7-C8 -173° | 13.3

FC/C=C/C=C\C=C\[SiH3]

1: F1-C2-C3-C4 0°; C3-C4-C5-C6 -180°; C5-C6-C7-C8 180° | 0.0
2: F1-C2-C3-C4 121°; C3-C4-C5-C6 176°; C5-C6-C7-C8 -42° | 13.0
3: F1-C2-C3-C4 118°; C3-C4-C5-C6 42°; C5-C6-C7-C8 -174° | 13.2
4: F1-C2-C3-C4 -122°; C3-C4-C5-C6 49°; C5-C6-C7-C8 46° | 33.2

N#CC/C=C/C=C/C=C/CO

1: C2-C3-C4-C5 0°; C4-C5-C6-C7 180°; C6-C7-C8-C9 180°; C8-C9-C10-O11 -120°; C9-C10-O11-H22 55° | 0.0
2: C2-C3-C4-C5 122°; C4-C5-C6-C7 180°; C6-C7-C8-C9 -180°; C8-C9-C10-O11 121°; C9-C10-O11-H22 -56° | 3.2
3: C2-C3-C4-C5 122°; C4-C5-C6-C7 -180°; C6-C7-C8-C9 -180°; C8-C9-C10-O11 6°; C9-C10-O11-H22 64° | 4.5
4: C2-C3-C4-C5 121°; C4-C5-C6-C7 180°; C6-C7-C8-C9 180°; C8-C9-C10-O11 0°; C9-C10-O11-H22 -180° | 5.7
5: C2-C3-C4-C5 0°; C4-C5-C6-C7 -179°; C6-C7-C8-C9 -180°; C8-C9-C10-O11 -113°; C9-C10-O11-H22 -62° | 5.7